**Reaction energies (calculated, isolated molecules, 298.15 K, ±0.6 kcal/mol)**

reaction: ΔH (kcal/mol) | Gibbs energy of reaction (kcal/mol)
- CCCC(=O)N(C)CCN + methane, C → CCCC(=O)N(C)C + ethylamine, CCN: 5.6 | 2.2
- CCCC(=O)N(C)CCN + chlorine, ClCl → CN(CCN)C(=O)CCCCl + hydrogen chloride, Cl: -30.3 | -30.0
- CCCC(=O)N(C)CCN + water, O → CCCC(=O)O + CNCCN: 5.7 | 3.5
- CCCC(=O)N(C)CCN + chlorine, ClCl → CC(Cl)CC(=O)N(C)CCN + hydrogen chloride, Cl: -31.1 | -30.3
- CCCC(=O)N(C)CCN + methane, C → CCCC(=O)N(C)CC + methylamine, CN: 5.7 | 2.7
- CCCC(=O)N(C)CCl + water, O → CCCC(=O)N(C)CO + hydrogen chloride, Cl: 2.6 | 3.6
- CCCC(=O)N(C)CCl + chlorine, ClCl → CCCC(=O)N(C)C(Cl)Cl + hydrogen chloride, Cl: -25.8 | -24.6
- CCCC(=O)N(C)CCl + water, O → CCCC(=O)O + CNCCl: 2.0 | 0.8
- CCCC(=O)N(C)CCl + methane, C → CC(=O)N(C)CCl + propane, CCC: 2.7 | 1.1
- CCCC(=O)N(C)CCl + chlorine, ClCl → CCCC(=O)N(CCl)CCl + hydrogen chloride, Cl: -29.1 | -27.9